Relaxed molecules: computed positions (Å); atoms in no particular order

atom x y z
C1 -0.732 -0.321 0.148
H2 0.989 2.002 -3.968
C3 -0.995 -1.732 2.121
C4 0.636 -0.191 0.449
B5 -1.401 0.348 -1.077
H6 -2.580 -1.213 0.786
O7 0.184 -2.875 4.268
C8 -0.747 1.283 -2.140
C9 1.108 2.435 -2.971
H10 -1.597 -2.331 2.785
O11 0.629 1.557 -1.977
H12 2.163 2.603 -2.776
H13 0.577 3.390 -2.937
H14 -0.936 0.841 -3.133
C15 0.358 -1.572 2.370
C16 1.189 -0.816 1.558
H17 2.235 -0.726 1.803
O18 2.140 -2.113 3.734
H19 -2.565 0.140 -1.250
H20 -1.326 2.223 -2.147
N21 0.939 -2.238 3.549
H22 1.260 0.406 -0.198
C23 -1.527 -1.102 1.004

SMILES: COCBc1ccc([N+](=O)[O-])cc1

atom x y z
H1 -2.879 -1.439 0.755
C2 0.620 1.556 -0.073
H3 -1.828 -2.930 0.984
H4 2.611 0.770 -0.317
H5 0.026 -1.493 1.883
H6 2.225 -0.408 -2.427
H7 1.717 1.270 -2.607
H8 1.379 -0.459 -0.119
C9 -0.815 -1.012 1.396
C10 -1.081 0.406 1.808
H11 0.991 2.556 -0.293
C12 1.491 0.333 -2.098
C13 1.589 0.502 -0.591
H14 -1.896 0.813 1.209
O15 0.188 -0.037 -2.513
H16 -0.164 -0.661 -1.870
H17 -0.350 1.454 -0.559
O18 -0.901 -1.295 -0.007
C19 -1.887 -1.856 0.868
S20 0.346 1.509 1.718
H21 -1.384 0.423 2.855

SMILES: OCCCSC[C@H]1CO1

atom x y z
H1 0.239 -1.171 0.352
H2 2.983 0.088 -0.151
H3 -3.180 2.592 0.318
O4 -0.809 0.762 -0.758
H5 -3.309 0.824 0.233
P6 3.078 -2.144 0.929
C7 -3.484 1.758 -0.313
H8 1.238 -2.052 2.555
C9 -1.365 1.949 -1.414
H10 -0.875 2.049 -2.380
C11 -3.142 0.741 -2.471
N12 -2.760 1.816 -1.572
H13 -4.550 1.849 -0.513
H14 -2.592 0.840 -3.406
C15 2.307 -0.676 0.224
O16 1.235 1.653 -1.045
H17 -1.126 2.807 -0.790
H18 -4.206 0.820 -2.688
H19 4.843 -0.712 1.772
H20 -2.945 -0.251 -2.051
C21 4.078 -1.330 2.239
C22 1.707 -2.821 1.940
C23 0.527 0.758 -0.644
C24 0.999 -0.472 0.031
H25 3.467 -0.710 2.894
H26 2.108 -3.602 2.585
H27 4.579 -2.096 2.830
H28 0.956 -3.276 1.297

SMILES: CN(C)COC(=O)/C=C/P(C)C

atom x y z
C1 0.471 -0.941 -0.697
O2 -1.778 -1.231 3.795
P3 -1.679 -1.581 2.269
C4 2.070 2.051 -2.407
C5 1.705 1.080 0.169
C6 2.364 2.289 -0.032
O7 -3.187 -1.723 1.833
C8 -1.545 0.208 0.352
H9 1.561 0.702 1.173
O10 -1.718 -1.996 -0.628
H11 -3.221 -2.017 0.911
H12 -1.101 1.192 0.227
C13 -1.042 -0.743 -0.721
C14 2.547 2.777 -1.321
C15 1.413 0.843 -2.201
O16 -1.186 -0.208 1.680
H17 3.061 3.714 -1.478
H18 -1.432 -1.949 4.331
H19 0.749 -1.387 0.259
H20 2.736 2.845 0.816
H21 1.051 0.277 -3.050
C22 1.223 0.345 -0.913
H23 -2.630 0.290 0.292
H24 -1.195 -2.568 -0.045
H25 -1.336 -0.306 -1.679
O26 -0.834 -2.734 1.955
H27 0.718 -1.657 -1.482
H28 2.214 2.422 -3.412

SMILES: O=P(O)(O)OC[C@H](O)Cc1ccccc1